**Heats of reaction (computed, isolated molecules, 298.15 K, from a machine-learned potential, ±4 kJ/mol)**

reaction: type | ΔH (kJ/mol)
C#CCNS(=O)(=O)c1cccc(C(F)(F)F)c1 + chlorine (ClCl) ⇌ C#CCNS(=O)(=O)c1cccc(C(F)(F)F)c1Cl + hydrogen chloride (Cl): chlorination of the aromatic ring | -99
C#CCNS(=O)(=O)c1cccc(C(F)(F)F)c1 + hydrogen ([H][H]) ⇌ C=CCNS(=O)(=O)c1cccc(C(F)(F)F)c1: hydrogenation of the C#C bond to C=C | -176
C#CCNS(=O)(=O)c1cccc(C(F)(F)F)c1 + nitric acid (O[N+](=O)[O-]) ⇌ C#CCNS(=O)(=O)c1cc([N+](=O)[O-])cc(C(F)(F)F)c1 + water (O): nitration of the aromatic ring with nitric acid | -112
C#CCNS(=O)(=O)c1cccc(C(F)(F)F)c1 + methane (C) ⇌ propyne (C#CC) + CNS(=O)(=O)c1cccc(C(F)(F)F)c1: exchange of groups with methane | 5